Bond strengths of CSC1CCN(O)C(=O)C1, calculated (isolated molecules, 298.15 K, machine-learned potential, ±2 kJ/mol):

| bond | radicals formed | bond dissociation enthalpy (kJ/mol) |
| --- | --- | --- |
| N-O | CSC1CC[N]C(=O)C1 + hydroxyl radical ([OH]) | 301 |
| C-S | C[S] + O=C1C[CH]CCN1O | 301 |
| C-S | methyl radical ([CH3]) + O=C1CC([S])CCN1O | 311 |
| O-H | CSC1CCN([O])C(=O)C1 + hydrogen atom ([H]) | 352 |
| C-H | CSC1C[CH]N(O)C(=O)C1 + hydrogen atom ([H]) | 383 |
| C-H | CS[C]1CCN(O)C(=O)C1 + hydrogen atom ([H]) | 386 |
| C-H | CSC1[CH]C(=O)N(O)CC1 + hydrogen atom ([H]) | 390 |
| C-H | [CH2]SC1CCN(O)C(=O)C1 + hydrogen atom ([H]) | 393 |
| C-H | CSC1[CH]CN(O)C(=O)C1 + hydrogen atom ([H]) | 421 |